Geometry (computed, isolated molecules, Å, at the energy minimum):

41
C16H23NO
H -1.147 1.287 -3.212
C 2.310 -0.135 -0.723
H -1.803 1.873 -1.696
H 3.279 0.369 -0.725
C 0.362 -0.787 -2.204
C -0.414 -0.062 2.562
N 0.566 -2.164 -1.770
H 0.741 -0.233 4.360
H -1.155 0.318 5.852
H -0.303 -2.678 -1.834
H 0.414 -0.298 1.910
H 1.338 1.431 -3.661
H 0.503 -2.012 0.364
H -2.405 1.080 0.213
C -2.547 0.560 4.233
O -0.684 -0.014 -0.155
C 2.482 -1.606 -0.359
H 2.441 1.976 -2.409
C -1.663 0.207 2.011
H 2.367 -0.518 -2.804
H -2.578 -0.676 0.288
H -1.736 -0.628 -1.807
H -3.379 0.808 4.877
C 0.341 2.138 -1.906
C 1.511 1.429 -2.580
H 0.103 -0.837 -3.269
H 1.328 -3.418 -0.313
C -2.726 0.522 2.857
C -0.830 -0.052 -1.571
C -1.297 0.287 4.781
H 0.518 2.226 -0.832
H 1.683 0.364 0.017
H 2.893 -1.711 0.647
C 1.684 -0.016 -2.111
H -3.700 0.740 2.435
H 3.189 -2.066 -1.054
C -0.948 1.360 -2.139
C -1.903 0.157 0.526
H 0.242 3.151 -2.298
C -0.234 -0.022 3.942
C 1.158 -2.349 -0.443
SMILES: c1ccc(CO[C@H]2CCC[C@H]3CCCN[C@H]32)cc1